Enthalpies of isomers (calculated, isolated molecules, 298.15 K)

C10H8F3NO2 (±0.3 kcal/mol):

isomer,ΔH relative to the lowest isomer listed (kcal/mol)
O=C(Cc1ccc(F)cc1)O/N=C/C(F)F,0.0
O=C(Cc1ccc(F)cc1)O/N=C\C(F)F,2.0

C15H22ClN5O3 (±0.3 kcal/mol):

isomer,ΔH relative to the lowest isomer listed (kcal/mol)
CC(=O)N[C@@H]1C[C@@H]2[C@@H](NO)C[C@H](NC(=O)c3cc[nH]n3)CC[C@]21Cl,0.0
CC(=O)N[C@@H]1C[C@H]2[C@@H](NO)C[C@@H](NC(=O)c3cc[nH]n3)CC[C@@]12Cl,4.7
CC(=O)N[C@@H]1C[C@@H]2[C@H](NO)C[C@@H](NC(=O)c3cc[nH]n3)CC[C@]21Cl,5.9
CC(=O)N[C@@H]1C[C@@H]2[C@H](NO)C[C@H](NC(=O)c3cc[nH]n3)CC[C@@]21Cl,6.0

C5H10N3PS (±0.5 kcal/mol):

isomer,ΔH relative to the lowest isomer listed (kcal/mol)
CP(C)NCc1ncns1,0.0
CSc1ncnn1P(C)C,2.4
CC[P@@](C)Cc1nnsn1,18.6
CP(C)CCc1nnns1,31.8

C11H12N6O2S (±0.9 kcal/mol):

isomer,ΔH relative to the lowest isomer listed (kcal/mol)
N#CC[C@@H](Oc1nnsn1)C(=O)CCCc1cnc[nH]1,0.0
CC(=O)Nc1cc(/N=C/c2nc(NO)n[nH]2)ccc1S,2.3
NC[C@@H](Cc1ncc([N+](=O)[O-])cc1S)c1ncncn1,30.9
N[C@@H]1CSC[C@@H](Oc2ccn(C#Cc3nnno3)n2)C1,83.9

C6H7N7O2 (±0.7 kcal/mol):

isomer,ΔH relative to the lowest isomer listed (kcal/mol)
NC(=O)N(Cc1nnon1)c1ccn[nH]1,0.0
N#C[C@@H]1NCN[C@H]1C(=O)Nc1nnon1,14.3

C11H17N3O3S (±0.8 kcal/mol):

isomer,ΔH relative to the lowest isomer listed (kcal/mol)
CC(=O)NCNS(=O)(=O)c1cccc(N(C)C)c1,0.0
NNc1ccccc1S(=O)(=O)N[C@@H]1CCCOC1,30.3
O=S(=O)(N[C@@H]1CCC[C@H](NO)C1)c1ccccn1,34.6
C[C@@H]1CCC[C@H]1S(=O)(=O)CCOc1cncnn1,37.7